Computed enthalpies of homolysis of NCNc1cccc(C=O)c1 (gas phase, 298.15 K, machine-learned potential, ±2 kJ/mol)

| bond | radicals formed | enthalpy of homolysis (kJ/mol) |
| --- | --- | --- |
| C-N | [NH2] (amino radical) + [CH2]Nc1cccc(C=O)c1 | 335.2 |
| C-N | [CH2]N + [NH]c1cccc(C=O)c1 | 294.3 |
| C-N | [NH]CN + O=Cc1c[c]ccc1 | 422.8 |
| C-C | NCNc1c[c]ccc1 + [CH]=O (formyl radical) | 415.5 |
| N-H | [NH]CNc1cccc(C=O)c1 + [H] (hydrogen atom) | 422.8 |
| C-H | N[CH]Nc1cccc(C=O)c1 + [H] (hydrogen atom) | 383.1 |
| N-H | NC[N]c1cccc(C=O)c1 + [H] (hydrogen atom) | 375.4 |
| C-H | NCNc1[c]ccc(C=O)c1 + [H] (hydrogen atom) | 469.0 |
| C-H | NCNc1c[c]cc(C=O)c1 + [H] (hydrogen atom) | 470.7 |
| C-H | NCNc1cc[c]c(C=O)c1 + [H] (hydrogen atom) | 478.1 |
| C-H | NCNc1cccc([C]=O)c1 + [H] (hydrogen atom) | 381.3 |
| C-H | NCNc1[c]c(C=O)ccc1 + [H] (hydrogen atom) | 474.0 |